Conformers (calculated, isolated molecules, atoms numbered as in the SMILES, hydrogens last, machine-learned potential, ±0.1 kcal/mol):

**C#C/C=C\CO**

conformer: shape | energy above the lowest (kcal/mol)
1: C3-C4-C5-O6 -124°; C4-C5-O6-H12 62° | 0.00
2: C3-C4-C5-O6 141°; C4-C5-O6-H12 177° | 0.93
3: C3-C4-C5-O6 -126°; C4-C5-O6-H12 -68° | 1.45
4: C3-C4-C5-O6 0°; C4-C5-O6-H12 180° | 4.53

**C=CC[C@H](N)C(=O)NCBr**

1: C1-C2-C3-C4 113°; C2-C3-C4-N5 -64°; C3-C4-N5-H17 -45°; C3-C4-C6-O7 -31°; C4-C6-N8-C9 -174° | 0.00
2: C1-C2-C3-C4 -109°; C2-C3-C4-N5 -64°; C3-C4-N5-H17 165°; C3-C4-C6-O7 -80°; C4-C6-N8-C9 176° | 1.14
3: C1-C2-C3-C4 -12°; C2-C3-C4-N5 -68°; C3-C4-N5-H17 69°; C3-C4-C6-O7 -30°; C4-C6-N8-C9 -175° | 1.25
4: C1-C2-C3-C4 -14°; C2-C3-C4-N5 -67°; C3-C4-N5-H17 -43°; C3-C4-C6-O7 -38°; C4-C6-N8-C9 171° | 1.39
5: C1-C2-C3-C4 -7°; C2-C3-C4-N5 -157°; C3-C4-N5-H17 66°; C3-C4-C6-O7 -14°; C4-C6-N8-C9 -172° | 3.76

**C=C[C@H]1CNC[C@H]2CCC[C@H]21**

1: C1-C2-C3-C4 120°; C2 on C3 equatorial; C8 on C7 equatorial; C10 on C11 axial | 0.00
2: C1-C2-C3-C4 -2°; C2 on C3 equatorial; C8 on C7 equatorial; C10 on C11 axial | 0.83
3: C1-C2-C3-C4 -144°; C2 on C3 equatorial; C8 on C7 equatorial; C10 on C11 axial | 1.35
4: C1-C2-C3-C4 129°; C2 on C3 axial; C8 on C7 axial; C10 on C11 equatorial | 1.53
5: C1-C2-C3-C4 -6°; C2 on C3 axial; C8 on C7 axial; C10 on C11 equatorial | 3.19

**C=C[C@H]1CNC[C@H]2CCC[C@@H]21**

1: C1-C2-C3-C4 121°; C2 on C3 equatorial; C8 on C7 equatorial; C10 on C11 equatorial | 0.00
2: C1-C2-C3-C4 -108°; C2 on C3 equatorial; C8 on C7 equatorial; C10 on C11 equatorial | 0.84
3: C1-C2-C3-C4 -5°; C2 on C3 equatorial; C8 on C7 equatorial; C10 on C11 equatorial | 1.25
4: C1-C2-C3-C4 126° | 6.04
5: C1-C2-C3-C4 -123° | 7.31

**C=C[C@H]1CNC[C@@H]2CCC[C@H]21**

1: C1-C2-C3-C4 119°; C2 on C3 axial; C8 on C7 equatorial; C10 on C11 equatorial | 0.00
2: C1-C2-C3-C4 8°; C2 on C3 axial; C8 on C7 equatorial; C10 on C11 equatorial | 0.75
3: C1-C2-C3-C4 -113°; C2 on C3 axial; C8 on C7 equatorial; C10 on C11 equatorial | 2.22
4: C1-C2-C3-C4 112° | 5.21
5: C1-C2-C3-C4 -4° | 6.42

**C=C[C@H]1CNC[C@@H]2CCC[C@@H]21**

1: C1-C2-C3-C4 119°; C2 on C3 equatorial; C8 on C7 axial; C10 on C11 equatorial | 0.00
2: C1-C2-C3-C4 -119°; C2 on C3 equatorial; C8 on C7 axial; C10 on C11 equatorial | 0.99
3: C1-C2-C3-C4 -2°; C2 on C3 equatorial; C8 on C7 axial; C10 on C11 equatorial | 1.22
4: C1-C2-C3-C4 -122°; C2 on C3 axial; C8 on C7 equatorial; C10 on C11 axial | 2.06
5: C1-C2-C3-C4 118°; C2 on C3 axial; C8 on C7 equatorial; C10 on C11 axial | 2.40